# Calculated bonds broken and formed (gas phase, 298.15 K, bond dissociation enthalpies in kcal/mol, ±0.6 kcal/mol)

CCCC(=O)N(C)Cc1ccccc1 + bromine, BrBr → bromobenzene, Brc1ccccc1 + CCCC(=O)N(C)CBr; broken C-C in CCCC(=O)N(C)Cc1ccccc1 96.4, Br-Br in bromine, BrBr 46.0; formed C-Br in bromobenzene, Brc1ccccc1 82.1, C-Br in CCCC(=O)N(C)CBr 66.3; ΔH 142.4 - 148.4 = -6.0 kcal/mol